# Bond strengths, calculated (gas phase, 298.15 K, some bonds left out, from a machine-learned potential, ±2 kJ/mol)

## C=CC(N)OC=COC(C)=O

bond	radicals formed	bond dissociation enthalpy (kJ/mol)
C-C	[CH]=C (vinyl radical) + CC(=O)OC=CO[CH]N	408.2
C-N	C=C[CH]OC=COC(C)=O + [NH2] (amino radical)	318.7
C-O	C=C[CH]N + CC(=O)OC=C[O]	180.4
C-O	C=CC(N)[O] + [CH]=COC(C)=O	418.7
C-O	[CH]=COC(N)C=C + CC([O])=O	414.6
C-O	C=CC(N)OC=C[O] + C[C]=O (acetyl radical)	269.9
C-C	C=CC(N)OC=CO[C]=O + [CH3] (methyl radical)	400.2
C-H	[CH]=CC(N)OC=COC(C)=O + [H] (hydrogen atom)	468.3
C-H	C=[C]C(N)OC=COC(C)=O + [H] (hydrogen atom)	464.3
C-H	C=C[C](N)OC=COC(C)=O + [H] (hydrogen atom)	341.8
N-H	C=CC([NH])OC=COC(C)=O + [H] (hydrogen atom)	440.5
C-H	C=CC(N)O[C]=COC(C)=O + [H] (hydrogen atom)	452.4
C-H	C=CC(N)OC=[C]OC(C)=O + [H] (hydrogen atom)	469.2
C-H	[CH2]C(=O)OC=COC(N)C=C + [H] (hydrogen atom)	410.4

## CSCS(=O)(=O)NCN(C)C

bond	radicals formed	bond dissociation enthalpy (kJ/mol)
C-S	[CH3] (methyl radical) + CN(C)CNS(=O)(=O)C[S]	312.0
C-S	C[S] + [CH2]S(=O)(=O)NCN(C)C	318.3
C-S	[CH2]SC + CN(C)CN[S](=O)=O	281.5
N-S	CSC[S](=O)=O + CN(C)C[NH]	317.5
C-N	CSCS([NH])(=O)=O + [CH2]N(C)C	362.0
C-N	[CH2]NS(=O)(=O)CSC + C[N]C	325.0
C-N	C[N]CNS(=O)(=O)CSC + [CH3] (methyl radical)	337.2
C-H	[CH2]SCS(=O)(=O)NCN(C)C + [H] (hydrogen atom)	400.2
C-H	CS[CH]S(=O)(=O)NCN(C)C + [H] (hydrogen atom)	393.4
N-H	CSCS(=O)(=O)[N]CN(C)C + [H] (hydrogen atom)	426.4
C-H	CSCS(=O)(=O)N[CH]N(C)C + [H] (hydrogen atom)	387.6
C-H	[CH2]N(C)CNS(=O)(=O)CSC + [H] (hydrogen atom)	394.6

## CC=Cc1cccc(SC)c1

bond	radicals formed	bond dissociation enthalpy (kJ/mol)
C-C	[CH3] (methyl radical) + [CH]=Cc1cccc(SC)c1	424.2
C-C	[CH]=CC + CSc1c[c]ccc1	487.1
C-S	CC=Cc1c[c]ccc1 + C[S]	360.8
C-S	CC=Cc1cccc([S])c1 + [CH3] (methyl radical)	281.1
C-H	[CH2]C=Cc1cccc(SC)c1 + [H] (hydrogen atom)	346.1
C-H	C[C]=Cc1cccc(SC)c1 + [H] (hydrogen atom)	450.4
C-H	CC=[C]c1cccc(SC)c1 + [H] (hydrogen atom)	435.8
C-H	CC=Cc1[c]ccc(SC)c1 + [H] (hydrogen atom)	471.8
C-H	CC=Cc1c[c]cc(SC)c1 + [H] (hydrogen atom)	470.9
C-H	CC=Cc1cc[c]c(SC)c1 + [H] (hydrogen atom)	475.4
C-H	[CH2]Sc1cccc(C=CC)c1 + [H] (hydrogen atom)	392.3
C-H	CC=Cc1[c]c(SC)ccc1 + [H] (hydrogen atom)	465.8

## CCC=CC(=O)OCC(N)=O

bond	radicals formed	bond dissociation enthalpy (kJ/mol)
C-C	[CH3] (methyl radical) + [CH2]C=CC(=O)OCC(N)=O	308.8
C-C	[CH2]C (ethyl radical) + [CH]=CC(=O)OCC(N)=O	433.1
C-C	[CH]=CCC + NC(=O)CO[C]=O	450.3
C-O	CCC=C[C]=O + NC(=O)C[O]	407.1
C-O	CCC=CC([O])=O + [CH2]C(N)=O	354.1
C-C	[CH2]OC(=O)C=CCC + N[C]=O	356.9
C-N	CCC=CC(=O)OC[C]=O + [NH2] (amino radical)	418.6
C-H	[CH2]CC=CC(=O)OCC(N)=O + [H] (hydrogen atom)	427.4
C-H	CC[C]=CC(=O)OCC(N)=O + [H] (hydrogen atom)	455.1
C-H	CCC=[C]C(=O)OCC(N)=O + [H] (hydrogen atom)	471.4
C-H	CCC=CC(=O)O[CH]C(N)=O + [H] (hydrogen atom)	385.5
N-H	CCC=CC(=O)OCC([NH])=O + [H] (hydrogen atom)	474.4

## C=CC(=N)Cc1cccs1

bond	radicals formed	bond dissociation enthalpy (kJ/mol)
C-C	[CH]=C (vinyl radical) + N=[C]Cc1cccs1	431.5
C-C	C=C[C]=N + [CH2]c1cccs1	310.3
C-C	[CH2]C(=N)C=C + [c]1cccs1	419.3
C-H	[CH]=CC(=N)Cc1cccs1 + [H] (hydrogen atom)	462.5
C-H	C=[C]C(=N)Cc1cccs1 + [H] (hydrogen atom)	442.5
N-H	C=CC(=[N])Cc1cccs1 + [H] (hydrogen atom)	386.8
C-H	C=CC(=N)[CH]c1cccs1 + [H] (hydrogen atom)	348.4
C-H	C=CC(=N)Cc1[c]ccs1 + [H] (hydrogen atom)	483.5
C-H	C=CC(=N)Cc1c[c]cs1 + [H] (hydrogen atom)	483.5
C-H	C=CC(=N)Cc1cc[c]s1 + [H] (hydrogen atom)	492.9

## CC(=O)CNC(=O)CN(C)C

bond	radicals formed	bond dissociation enthalpy (kJ/mol)
C-C	[CH3] (methyl radical) + CN(C)CC(=O)NC[C]=O	358.5
C-C	C[C]=O (acetyl radical) + [CH2]NC(=O)CN(C)C	324.1
C-N	[CH2]C(C)=O + CN(C)CC([NH])=O	396.8
C-N	CC(=O)C[NH] + CN(C)C[C]=O	412.5
C-C	CC(=O)CN[C]=O + [CH2]N(C)C	341.8
C-N	[CH2]C(=O)NCC(C)=O + C[N]C	323.9
C-N	C[N]CC(=O)NCC(C)=O + [CH3] (methyl radical)	327.9
C-H	[CH2]C(=O)CNC(=O)CN(C)C + [H] (hydrogen atom)	403.1
C-H	CC(=O)[CH]NC(=O)CN(C)C + [H] (hydrogen atom)	339.3
N-H	CC(=O)C[N]C(=O)CN(C)C + [H] (hydrogen atom)	471.2
C-H	CC(=O)CNC(=O)[CH]N(C)C + [H] (hydrogen atom)	372.4
C-H	[CH2]N(C)CC(=O)NCC(C)=O + [H] (hydrogen atom)	391.2

## COC(C[Si](C)(C)C)=NCOC(C)=O

bond	radicals formed	bond dissociation enthalpy (kJ/mol)
C-O	[CH3] (methyl radical) + CC(=O)OCN=C([O])C[Si](C)(C)C	305.0
C-O	C[O] (methoxy radical) + CC(=O)OCN=[C]C[Si](C)(C)C	406.6
C-C	CO[C]=NCOC(C)=O + [CH2][Si](C)(C)C	406.4
C-Si	[CH2]C(=NCOC(C)=O)OC + C[Si](C)C	372.1
C-Si	COC(C[Si](C)C)=NCOC(C)=O + [CH3] (methyl radical)	391.7
C-N	COC(=[N])C[Si](C)(C)C + [CH2]OC(C)=O	348.3
C-O	[CH2]N=C(C[Si](C)(C)C)OC + CC([O])=O	338.0
C-O	COC(C[Si](C)(C)C)=NC[O] + C[C]=O (acetyl radical)	411.4
C-C	COC(C[Si](C)(C)C)=NCO[C]=O + [CH3] (methyl radical)	393.7
C-H	COC([CH][Si](C)(C)C)=NCOC(C)=O + [H] (hydrogen atom)	397.5
C-H	[CH2][Si](C)(C)CC(=NCOC(C)=O)OC + [H] (hydrogen atom)	422.7
C-H	COC(C[Si](C)(C)C)=N[CH]OC(C)=O + [H] (hydrogen atom)	369.0
C-H	[CH2]C(=O)OCN=C(C[Si](C)(C)C)OC + [H] (hydrogen atom)	413.6